## Electron affinities of radicals, calculated (gas phase, 298.15 K, from a machine-learned potential, ±0.5 kcal/mol)

| radical | anion | electron affinity (kcal/mol) |
| --- | --- | --- |
| [CH2]C(=O)NC1COC(C(C)C)C1 | [CH2-]C(=O)NC1COC(C(C)C)C1 | 39.1 |
| CC(=O)[N]C1COC(C(C)C)C1 | CC(=O)[N-]C1COC(C(C)C)C1 | 66.5 |
| [CH2]C(=O)NC1COC(C)C1 | [CH2-]C(=O)NC1COC(C)C1 | 38.4 |
| CC(=O)[N]C1COC(C)C1 | CC(=O)[N-]C1COC(C)C1 | 65.9 |
| [CH2]C(=O)NC1COC(CO)C1 | [CH2-]C(=O)NC1COC(CO)C1 | 39.6 |
| CC(=O)[N]C1COC(CO)C1 | CC(=O)[N-]C1COC(CO)C1 | 69.9 |
| [CH2]C(=O)NC1COC(Cc2ccccc2)C1 | [CH2-]C(=O)NC1COC(Cc2ccccc2)C1 | 39.7 |
| CC(=O)[N]C1COC(Cc2ccccc2)C1 | CC(=O)[N-]C1COC(Cc2ccccc2)C1 | 69.1 |
| [CH2]C(=O)NC1COC(Cl)C1 | [CH2-]C(=O)NC1COC(Cl)C1 | 42.4 |
| CC(=O)[N]C1COC(Cl)C1 | CC(=O)[N-]C1COC(Cl)C1 | 71.9 |
| [CH2]C(=O)NC1COC(N)C1 | [CH2-]C(=O)NC1COC(N)C1 | 43.8 |
| CC(=O)[N]C1COC(N)C1 | CC(=O)[N-]C1COC(N)C1 | 69.7 |
| CC(=O)NC1COC([NH])C1 | CC(=O)NC1COC([NH-])C1 | 47.1 |
| [CH2]C(=O)NC1COC(OC(C)=O)C1 | [CH2-]C(=O)NC1COC(OC(C)=O)C1 | 44.5 |
| CC(=O)[N]C1COC(OC(C)=O)C1 | CC(=O)[N-]C1COC(OC(C)=O)C1 | 70.7 |
| [CH2]C(=O)OC1CC(NC(C)=O)CO1 | [CH2-]C(=O)OC1CC(NC(C)=O)CO1 | 56.3 |
| [CH2]C(=O)NC1COC(OP(=O)(O)O)C1 | [CH2-]C(=O)NC1COC(OP(=O)(O)O)C1 | 43.8 |
| CC(=O)[N]C1COC(OP(=O)(O)O)C1 | CC(=O)[N-]C1COC(OP(=O)(O)O)C1 | 77.4 |
| CC(=O)NC1COC(OP([O])(=O)O)C1 | CC(=O)NC1COC(OP(=O)([O-])O)C1 | 113.1 |
| [CH2]C(=O)NC1COC(S(C)(=O)=O)C1 | [CH2-]C(=O)NC1COC(S(C)(=O)=O)C1 | 41.8 |
| CC(=O)[N]C1COC(S(C)(=O)=O)C1 | CC(=O)[N-]C1COC(S(C)(=O)=O)C1 | 74.7 |
| CC(=O)NC1CO[C](S(C)(=O)=O)C1 | CC(=O)NC1CO[C-](S(C)(=O)=O)C1 | 43.9 |
| [CH2]S(=O)(=O)C1CC(NC(C)=O)CO1 | [CH2-]S(=O)(=O)C1CC(NC(C)=O)CO1 | 62.5 |
| [CH2]C(=O)NC1COC(S)C1 | [CH2-]C(=O)NC1COC(S)C1 | 46.4 |
| CC(=O)[N]C1COC(S)C1 | CC(=O)[N-]C1COC(S)C1 | 72.0 |
| CC(=O)NC1COC([S])C1 | CC(=O)NC1COC([S-])C1 | 65.1 |
| [CH2]C(=O)OC1CC(C(C)=O)CO1 | [CH2-]C(=O)OC1CC(C(C)=O)CO1 | 48.2 |
| CC(=O)OC1C[C](C(C)=O)CO1 | CC(=O)OC1C[C-](C(C)=O)CO1 | 44.6 |
| [CH2]C(=O)C1COC(OC(C)=O)C1 | [CH2-]C(=O)C1COC(OC(C)=O)C1 | 53.6 |
| [CH2]C(=O)OC1CC(C)CO1 | [CH2-]C(=O)OC1CC(C)CO1 | 43.7 |